Molecules in contact (calculated, gas phase, best geometry found, against the relaxed molecules far apart, ±0.4 kJ/mol)

pair: energy gained on contact (kJ/mol)
CO[SiH3] with Fc1ccccc1 (fluorobenzene): 11
N=C=NCCl with CC=O (acetaldehyde): 21
CSCOCN with CCO (ethanol): 26
[OH-] (hydroxide) with CN (methylamine): 71
NC(N)=[NH2+] (guanidinium) with c1ccc2ccccc2c1 (naphthalene): 76
c1cnc[nH]1 with CC(C)C (isobutane): 12